Calculated conformers (isolated molecules, atoms numbered as in the SMILES, hydrogens last, ±0.1 kcal/mol)

**COC(=O)[C@@H]1C[C@H](Cc2ccccc2)CCC1=O**

conformer  shape                                                                   energy above the lowest (kcal/mol)
1          C1-O2-C3-O4 5°; O2-C3-C5-C6 -156°; C6-C7-C8-C9 63°; C7-C8-C9-C10 74°    0.00
2          C1-O2-C3-O4 5°; O2-C3-C5-C6 -156°; C6-C7-C8-C9 173°; C7-C8-C9-C10 104°  0.03
3          C1-O2-C3-O4 5°; O2-C3-C5-C6 -156°; C6-C7-C8-C9 -63°; C7-C8-C9-C10 -91°  0.80
4          C1-O2-C3-O4 -4°; O2-C3-C5-C6 43°; C6-C7-C8-C9 63°; C7-C8-C9-C10 -103°   0.82

**CNc1c(N(C)C)cc2conc2c1N(COC)c1nnns1**

conformer  shape                                                                                                                                energy above the lowest (kcal/mol)
1          C1-N2-C3-C4 -155°; C3-C4-N5-C6 155°; C13-C14-N15-C16 59°; C14-N15-C16-O17 94°; N15-C16-O17-C18 173°                                  0.00
2          C1-N2-C3-C4 -45°; C3-C4-N5-C6 -65°; C13-C14-N15-C16 81°; C14-N15-C16-O17 84°; N15-C16-O17-C18 173°; hydrogen bond N2-H···O17 2.29 Å  2.17
3          C1-N2-C3-C4 58°; C3-C4-N5-C6 66°; C13-C14-N15-C16 -94°; C14-N15-C16-O17 66°; N15-C16-O17-C18 73°                                     2.70
4          C1-N2-C3-C4 54°; C3-C4-N5-C6 65°; C13-C14-N15-C16 56°; C14-N15-C16-O17 52°; N15-C16-O17-C18 67°                                      4.61

**C1C[C@@H]2CNC[C@@H]2CCO1**

conformer  shape                    energy above the lowest (kcal/mol)
1          differs in other angles  0.00
2          differs in other angles  0.03
3          differs in other angles  1.76
4          differs in other angles  2.97